# Calculated conformers of O=C(Nc1ccc2cnc(NO)nc2c1)[C@@H]1NC[C@@H](F)[C@@H]1O (isolated molecules, atoms numbered as in the SMILES, hydrogens last, ±0.1 kcal/mol)

{"conformer": "1", "shape": "O1-C2-N3-C4 -1°; C2-N3-C4-C5 -175°; N9-C10-N11-O12 166°; C10-N11-O12-H28 10°; O1-C2-C16-N17 169°; hydrogen bond N3-H···N17 2.05 Å; hydrogen bond O12-H···N13 1.94 Å; hydrogen bond O22-H···O1 2.07 Å", "energy_above_the_lowest_kcal_per_mol": 0.00}
{"conformer": "2", "shape": "O1-C2-N3-C4 -1°; C2-N3-C4-C5 -179°; N9-C10-N11-O12 40°; C10-N11-O12-H28 -97°; O1-C2-C16-N17 169°; hydrogen bond N3-H···N17 2.05 Å; hydrogen bond O22-H···O1 2.04 Å", "energy_above_the_lowest_kcal_per_mol": 2.17}
{"conformer": "3", "shape": "O1-C2-N3-C4 -1°; C2-N3-C4-C5 -175°; N9-C10-N11-O12 166°; C10-N11-O12-H28 10°; O1-C2-C16-N17 141°; hydrogen bond O12-H···N13 1.94 Å; hydrogen bond O22-H···O1 2.20 Å", "energy_above_the_lowest_kcal_per_mol": 3.33}
{"conformer": "4", "shape": "O1-C2-N3-C4 0°; C2-N3-C4-C5 1°; N9-C10-N11-O12 165°; C10-N11-O12-H28 11°; O1-C2-C16-N17 -175°; hydrogen bond N3-H···N17 2.08 Å; hydrogen bond O12-H···N13 1.94 Å; hydrogen bond O22-H···O1 2.18 Å", "energy_above_the_lowest_kcal_per_mol": 4.49}